Calculated isomers of C12H21N3S2 (gas phase, 298.15 K, ±0.012 eV)

isomer: relative enthalpy (eV)
Cc1nsnc1N[C@H]1CCC[C@H](C(C)(C)C)S1: 0.000
Cc1nsnc1N[C@H]1CCC[C@@H](C(C)(C)C)S1: 0.010